## Computed proton affinities (isolated molecules, 298.15 K, from a machine-learned potential, ±2 kJ/mol)

### C#CCCCCCOC

ion formed: atom; proton affinity (kJ/mol)
- C#CCCCCC[OH+]C: O; 861

### COCC(=O)c1cccc(OC(C)=O)c1

- COCC(=[OH+])c1cccc(OC(C)=O)c1: O; 897
- COCC(=O)c1cccc(OC(C)=[OH+])c1: O; 836
- COCC(=O)c1cccc([OH+]C(C)=O)c1: O; 758

### NCC(Br)N(c1cnnnc1)c1nnn[nH]1

- NCC(Br)N(c1cn[nH+]nc1)c1nnn[nH]1: N; 920
- [NH3+]CC(Br)N(c1cnnnc1)c1nnn[nH]1: N; 906
- NCC(Br)N(c1cnn[nH+]c1)c1nnn[nH]1: N; 900
- NCC(Br)N(c1cnnnc1)c1[nH]nn[nH+]1: N; 898
- NCC(Br)[NH+](c1cnnnc1)c1nnn[nH]1: N; 771

### NCc1nc(F)cs1

- NCc1[nH+]c(F)cs1: N; 908
- [NH3+]Cc1nc(F)cs1: N; 906